## Conformers, calculated (isolated molecules, atoms numbered as in the SMILES, hydrogens last, ±0.1 kcal/mol)

### FC(F)(F)O[C@H]1NCC[C@H]2CO[C@@H]3CCCCSC[C@]231

conformer	shape	relative energy (kcal/mol)
1	F1-C2-O5-C6 -56°; C2-O5-C6-N7 93°	0.00
2	F1-C2-O5-C6 -64°; C2-O5-C6-N7 91°	7.07
3	F1-C2-O5-C6 -71°; C2-O5-C6-N7 82°	9.69

### FC(F)(F)O[C@H]1NCC[C@@H]2CO[C@@H]3CCCCSC[C@]231

conformer	shape	relative energy (kcal/mol)
1	F1-C2-O5-C6 -175°; C2-O5-C6-N7 99°; O5 on C6 axial; C11 on C10 equatorial; C19 on C20 axial; C13 on C20 equatorial	0.00
2	F1-C2-O5-C6 164°; C2-O5-C6-N7 61°; O5 on C6 axial; C11 on C10 equatorial; C19 on C20 axial; C13 on C20 equatorial	0.68
3	F1-C2-O5-C6 -55°; C2-O5-C6-N7 99°; O5 on C6 axial; C11 on C10 equatorial; C19 on C20 axial; C13 on C20 equatorial	2.65
4	F1-C2-O5-C6 158°; C2-O5-C6-N7 64°; O5 on C6 axial; C11 on C10 equatorial; C19 on C20 axial; C13 on C20 equatorial	3.86

### CCNC(=O)CC(N)=O

conformer	shape	relative energy (kcal/mol)
1	C1-C2-N3-C4 82°; C2-N3-C4-O5 3°; N3-C4-C6-C7 126°; C4-C6-C7-N8 45°; C6-C7-N8-H18 -175°; hydrogen bond N8-H···O5 2.02 Å	0.00
2	C1-C2-N3-C4 -81°; C2-N3-C4-O5 -5°; N3-C4-C6-C7 -43°; C4-C6-C7-N8 -128°; C6-C7-N8-H18 5°; hydrogen bond N3-H···O9 2.00 Å	0.45
3	C1-C2-N3-C4 149°; C2-N3-C4-O5 0°; N3-C4-C6-C7 -129°; C4-C6-C7-N8 -44°; C6-C7-N8-H18 15°; hydrogen bond N8-H···O5 2.01 Å	0.50
4	C1-C2-N3-C4 82°; C2-N3-C4-O5 0°; N3-C4-C6-C7 -36°; C4-C6-C7-N8 -127°; C6-C7-N8-H18 3°; hydrogen bond N3-H···O9 2.00 Å	0.56

### COC(=O)/C=C/N(C)CC=O

conformer	shape	relative energy (kcal/mol)
1	C1-O2-C3-O4 0°; O2-C3-C5-C6 179°; C5-C6-N7-C8 7°; C6-N7-C9-C10 -89°; N7-C9-C10-O11 2°	0.00
2	C1-O2-C3-O4 0°; O2-C3-C5-C6 -179°; C5-C6-N7-C8 -163°; C6-N7-C9-C10 -79°; N7-C9-C10-O11 -5°	0.32
3	C1-O2-C3-O4 0°; O2-C3-C5-C6 -179°; C5-C6-N7-C8 -5°; C6-N7-C9-C10 90°; N7-C9-C10-O11 137°	0.67
4	C1-O2-C3-O4 0°; O2-C3-C5-C6 179°; C5-C6-N7-C8 166°; C6-N7-C9-C10 76°; N7-C9-C10-O11 168°	0.93
5	C1-O2-C3-O4 0°; O2-C3-C5-C6 0°; C5-C6-N7-C8 5°; C6-N7-C9-C10 -90°; N7-C9-C10-O11 -141°	1.70

### COC(=O)/C=C\N(C)CC=O

conformer	shape	relative energy (kcal/mol)
1	C1-O2-C3-O4 -1°; O2-C3-C5-C6 172°; C5-C6-N7-C8 -174°; C6-N7-C9-C10 -76°; N7-C9-C10-O11 0°	0.00
2	C1-O2-C3-O4 1°; O2-C3-C5-C6 -177°; C5-C6-N7-C8 -171°; C6-N7-C9-C10 -107°; N7-C9-C10-O11 -162°	0.32
3	C1-O2-C3-O4 -1°; O2-C3-C5-C6 170°; C5-C6-N7-C8 -18°; C6-N7-C9-C10 -105°; N7-C9-C10-O11 -149°	2.01
4	C1-O2-C3-O4 -1°; O2-C3-C5-C6 168°; C5-C6-N7-C8 -25°; C6-N7-C9-C10 86°; N7-C9-C10-O11 -3°	2.26

### C=CC[C@H](NS(C)(=O)=O)C(=O)O

conformer	shape	relative energy (kcal/mol)
1	C1-C2-C3-C4 -108°; C2-C3-C4-N5 62°; C3-C4-N5-S6 148°; C4-N5-S6-C7 76°; C3-C4-C10-O11 115°	0.00
2	C1-C2-C3-C4 -11°; C2-C3-C4-N5 -66°; C3-C4-N5-S6 167°; C4-N5-S6-C7 113°; C3-C4-C10-O11 106°	0.86
3	C1-C2-C3-C4 -124°; C2-C3-C4-N5 -65°; C3-C4-N5-S6 143°; C4-N5-S6-C7 67°; C3-C4-C10-O11 109°	0.86
4	C1-C2-C3-C4 -112°; C2-C3-C4-N5 61°; C3-C4-N5-S6 165°; C4-N5-S6-C7 -101°; C3-C4-C10-O11 97°	1.16
5	C1-C2-C3-C4 -119°; C2-C3-C4-N5 180°; C3-C4-N5-S6 151°; C4-N5-S6-C7 66°; C3-C4-C10-O11 84°	1.36